Conformers of O/N=C\[C@](F)(Br)n1c(S)cnc1Cc1nnsn1 (calculated, gas phase, atoms numbered as in the SMILES, hydrogens last, ±0.4 kJ/mol)

conformer,shape,ΔE (kJ/mol)
1,H19-O1-N2-C3 -180°; N2-C3-C4-F5 -61°; C3-C4-N7-C8 48°; N7-C8-S9-H21 -87°; N11-C12-C13-C14 115°,0.0
2,H19-O1-N2-C3 -177°; N2-C3-C4-F5 -59°; C3-C4-N7-C8 51°; N7-C8-S9-H21 -86°; N11-C12-C13-C14 -108°,0.1
3,H19-O1-N2-C3 179°; N2-C3-C4-F5 -60°; C3-C4-N7-C8 42°; N7-C8-S9-H21 -87°; N11-C12-C13-C14 115°,1.1
4,H19-O1-N2-C3 -179°; N2-C3-C4-F5 -61°; C3-C4-N7-C8 51°; N7-C8-S9-H21 -87°; N11-C12-C13-C14 -2°,3.7